# Conformers of N#C[C@H](NC(=O)c1ccccc1)C1CC1, calculated (isolated molecules, atoms numbered as in the SMILES, hydrogens last, from a machine-learned potential, ±0.1 kcal/mol)

conformer: shape | energy above the lowest (kcal/mol)
- 1: C2-C3-N4-C5 140°; C3-N4-C5-O6 -4°; N4-C5-C7-C8 -157°; C2-C3-C13-C14 -87° | 0.00
- 2: C2-C3-N4-C5 81°; C3-N4-C5-O6 7°; N4-C5-C7-C8 -21°; C2-C3-C13-C14 -29° | 0.09
- 3: C2-C3-N4-C5 136°; C3-N4-C5-O6 1°; N4-C5-C7-C8 -24°; C2-C3-C13-C14 -88° | 0.20
- 4: C2-C3-N4-C5 138°; C3-N4-C5-O6 3°; N4-C5-C7-C8 -156°; C2-C3-C13-C14 159° | 0.88